Computed positions (Å), relaxed molecules. Atoms in the order of the SMILES, hydrogens last

CC(C)(C)[C@@H]1NC(=O)[C@H]1c1ccco1:

29
CC(C)(C)[C@@H]1NC(=O)[C@H]1c1ccco1
C -1.212 -1.529 2.220
C -0.170 -1.298 1.126
C 1.128 -0.791 1.749
C 0.082 -2.609 0.387
C -0.698 -0.206 0.200
N -1.864 -0.554 -0.628
C -1.298 -0.181 -1.815
O -1.726 -0.089 -2.934
C 0.053 0.108 -1.131
C 0.539 1.489 -1.316
C 0.130 2.522 -2.094
C 1.010 3.616 -1.802
C 1.880 3.160 -0.871
O 1.613 1.862 -0.559
H -1.417 -0.608 2.768
H -2.150 -1.895 1.797
H -0.858 -2.275 2.931
H 1.513 -1.517 2.465
H 0.968 0.152 2.276
H 1.891 -0.622 0.988
H -0.819 -2.959 -0.116
H 0.873 -2.512 -0.357
H 0.395 -3.374 1.098
H -0.864 0.707 0.778
H -2.838 -0.662 -0.396
H 0.819 -0.627 -1.378
H -0.682 2.488 -2.800
H 0.995 4.602 -2.230
H 2.709 3.605 -0.353

Bonds of each atom but hydrogen, with their lengths:
C1: C2 1.528, H15 1.091, H16 1.092, H17 1.090
C2: C1 1.528, C3 1.526, C4 1.526, C5 1.526
C3: C2 1.526, H18 1.090, H19 1.092, H20 1.091
C4: C2 1.526, H21 1.090, H22 1.090, H23 1.090
C5: C2 1.526, N6 1.472, C9 1.560, H24 1.093
N6: C5 1.472, C7 1.367, H25 1.007
C7: N6 1.367, O8 1.202, C9 1.542
O8: C7 1.202
C9: C5 1.560, C7 1.542, C10 1.476, H26 1.090
C10: C9 1.476, C11 1.356, O14 1.366
C11: C10 1.356, C12 1.434, H27 1.077
C12: C11 1.434, C13 1.353, H28 1.075
C13: C12 1.353, O14 1.361, H29 1.074
O14: C10 1.366, C13 1.361

[SiH3]CO/C=C/Cl:

13
[SiH3]CO/C=C/Cl
Si 0.033 1.541 -1.787
C 0.161 0.570 -0.179
O -0.400 -0.723 -0.408
C -0.397 -1.569 0.646
C 0.077 -1.316 1.867
Cl -0.006 -2.531 3.092
H -1.381 1.670 -2.180
H 0.791 0.851 -2.845
H 0.610 2.878 -1.550
H 1.204 0.473 0.139
H -0.382 1.075 0.627
H -0.838 -2.524 0.396
H 0.528 -0.392 2.182

Bonds of each atom but hydrogen, with their lengths:
Si1: C2 1.883, H7 1.473, H8 1.473, H9 1.475
C2: Si1 1.883, O3 1.428, H10 1.095, H11 1.095
O3: C2 1.428, C4 1.352
C4: O3 1.352, C5 1.334, H12 1.081
C5: C4 1.334, Cl6 1.727, H13 1.075
Cl6: C5 1.727

C=C[C@@H](N/C=C\CO)c1ccc(C)cc1:

32
C=C[C@@H](N/C=C\CO)c1ccc(C)cc1
C -2.073 1.608 -2.064
C -0.874 1.838 -1.533
C -0.361 1.278 -0.234
N -1.428 0.618 0.499
C -1.124 0.018 1.709
C -2.022 -0.248 2.673
C -3.470 0.105 2.541
O -3.684 1.475 2.172
C 0.785 0.325 -0.507
C 2.088 0.657 -0.157
C 3.142 -0.213 -0.435
C 2.914 -1.434 -1.059
C 4.039 -2.391 -1.333
C 1.599 -1.762 -1.407
C 0.550 -0.896 -1.139
H -2.345 2.049 -3.013
H -2.803 0.975 -1.581
H -0.164 2.465 -2.059
H 0.052 2.119 0.342
H -2.279 1.164 0.542
H -0.090 -0.281 1.824
H -1.686 -0.767 3.558
H -4.004 -0.119 3.466
H -3.942 -0.467 1.741
H -3.182 2.012 2.789
H 2.285 1.600 0.338
H 4.150 0.063 -0.157
H 4.998 -1.875 -1.338
H 4.083 -3.169 -0.570
H 3.910 -2.883 -2.296
H 1.400 -2.706 -1.899
H -0.462 -1.160 -1.415

Bonds of each atom but hydrogen, with their lengths:
C1: C2 1.331, H16 1.081, H17 1.080
C2: C1 1.331, C3 1.505, H18 1.083
C3: C2 1.505, N4 1.453, C9 1.515, H19 1.100
N4: C3 1.453, C5 1.384, H20 1.012
C5: N4 1.384, C6 1.344, H21 1.082
C6: C5 1.344, C7 1.496, H22 1.080
C7: C6 1.496, O8 1.435, H23 1.091, H24 1.091
O8: C7 1.435, H25 0.960
C9: C3 1.515, C10 1.389, C15 1.395
C10: C9 1.389, C11 1.395, H26 1.083
C11: C10 1.395, C12 1.390, H27 1.081
C12: C11 1.390, C13 1.502, C14 1.399
C13: C12 1.502, H28 1.089, H29 1.091, H30 1.089
C14: C12 1.399, C15 1.386, H31 1.083
C15: C9 1.395, C14 1.386, H32 1.082